Isomers, calculated (gas phase, 298.15 K, from a machine-learned potential, ±0.19 kcal/mol)

**C7H13BrO**

isomer: enthalpy above the lowest of these (kcal/mol)
CCCC[C@@H](Br)[C@@H]1CO1: 0.0
CCCC[C@@H](Br)[C@H]1CO1: 1.1

**C7H6OS**

C#CC(=O)/C(S)=C/C=C: 0.0
C#CC(=O)/C(S)=C\C=C: 6.0

**C8H13NO3**

N[C@@]12CCC[C@@H]1O[C@@H](C(=O)O)C2: 0.0
N[C@@]12CCC[C@@H]1O[C@H](C(=O)O)C2: 0.4
N[C@@]12CCC[C@H]1O[C@@H](C(=O)O)C2: 11.3
N[C@@]12CCC[C@H]1O[C@H](C(=O)O)C2: 12.3